## Computed bonds broken and formed (gas phase, 298.15 K, bond dissociation enthalpies in kcal/mol, ±0.5 kcal/mol)

C=CCOC(=O)CC + water (O) -> C=CCOC(=O)CCO + hydrogen ([H][H]); broken C-H in C=CCOC(=O)CC 101.7, O-H in water (O) 118.6; formed C-O in C=CCOC(=O)CCO 96.3, H-H in hydrogen ([H][H]) 104.1; ΔH 220.3 - 200.4 = 19.9 kcal/mol

C#CC1CC(=O)N1 + chlorine (ClCl) -> C#CC1NC(=O)C1Cl + hydrogen chloride (Cl); broken C-H in C#CC1CC(=O)N1 101.8, Cl-Cl in chlorine (ClCl) 57.8; formed C-Cl in C#CC1NC(=O)C1Cl 82.5, H-Cl in hydrogen chloride (Cl) 103.0; ΔH 159.6 - 185.5 = -25.9 kcal/mol

NCC(S)C(=O)O + hydrogen sulfide (S) -> NS + CC(S)C(=O)O; broken N-C in NCC(S)C(=O)O 86.6, S-H in hydrogen sulfide (S) 90.9; formed N-S in NS 66.6, C-H in CC(S)C(=O)O 100.9; ΔH 177.5 - 167.5 = 10.0 kcal/mol

CC(=O)COCBr + methane (C) -> bromomethane (CBr) + COCC(C)=O; broken Br-C in CC(=O)COCBr 69.2, C-H in methane (C) 104.7; formed Br-C in bromomethane (CBr) 70.2, C-H in COCC(C)=O 96.8; ΔH 173.9 - 167.0 = 6.9 kcal/mol